**Enthalpies of isomers (calculated, gas phase, 298.15 K, from a machine-learned potential, ±1.8 kJ/mol)**

C5H13NS:

| isomer | relative enthalpy (kJ/mol) |
| --- | --- |
| CC(C)(S)CCN | 0.0 |
| C[C@@H](S)CCCN | 6.7 |
| CSCC[C@@H](C)N | 6.8 |
| C[C@@H](CN)CCS | 10.0 |
| CSC[C@@H](C)CN | 14.1 |

C19H25N3O2:

| isomer | relative enthalpy (kJ/mol) |
| --- | --- |
| Cc1cc2cnccc2cc1CO[C@@H]1CNCC[C@H]2NCOC[C@H]21 | 0.0 |
| Cc1cc2cnccc2cc1CO[C@@H]1CNCC[C@H]2NCOC[C@@H]21 | 14.3 |
| Cc1cc2cnccc2cc1CO[C@@H]1CNCC[C@@H]2NCOC[C@H]21 | 15.0 |
| Cc1cc2cnccc2cc1CO[C@@H]1CNCC[C@@H]2NCOC[C@@H]21 | 16.5 |

C12H16O2S:

| isomer | relative enthalpy (kJ/mol) |
| --- | --- |
| CSCC(=O)C[C@@H](O)c1ccc(C)cc1 | 0.0 |
| OCCCC(=S)OCCc1ccccc1 | 40.2 |
| CC(C)CC(=S)OCOc1ccccc1 | 55.9 |
| CC(C)c1cccc(/C=C/S(C)(=O)=O)c1 | 58.6 |
| C[S@@](=O)[C@H](CC=O)CCc1ccccc1 | 89.7 |

C9H15NO2:

| isomer | relative enthalpy (kJ/mol) |
| --- | --- |
| C=CO[C@@H](/C=C/CC)NC(C)=O | 0.0 |
| CN(/C=C/C1CCC1)CC(=O)O | 25.1 |
| CC(=O)CCN(C)/C=C/[C@@H]1CO1 | 118.1 |